## Geometry (calculated, gas phase, Å, at the energy minimum)

37
C12H19NO4S
H 0.95 -1.74 -0.53
H -0.57 -4.64 -2.43
H -0.99 2.55 0.10
H 2.51 -0.43 -3.08
C 0.68 0.92 2.66
H -0.58 -3.40 -1.05
H -0.10 -0.69 1.44
O 0.86 -1.61 -2.58
C 1.02 0.33 -1.15
C -1.67 1.10 2.98
S 0.27 1.42 -2.39
C 2.54 0.45 -1.24
C -2.15 0.78 0.48
C 0.41 -2.86 -2.85
H -3.58 0.88 2.07
C 0.51 -1.10 -1.30
H 1.12 1.85 0.30
H 0.75 0.28 3.54
C -2.62 1.33 1.82
N 3.06 0.13 -2.45
H -2.96 0.91 -0.24
H 1.55 1.58 2.64
H 4.06 0.11 -2.52
H -1.97 -0.29 0.54
H 0.69 -3.15 -3.85
O -1.17 1.36 -1.58
C 0.49 0.97 0.15
O -0.44 1.78 2.76
H -1.49 0.03 3.11
H -2.11 1.48 3.90
H 1.64 -0.41 1.32
C -0.29 -3.67 -2.05
O 3.22 0.85 -0.31
C -0.95 1.49 -0.15
H -0.57 -1.10 -1.19
C 0.67 0.09 1.39
H -2.78 2.41 1.73
SMILES: C=COC[C@@]1(C(N)=O)SO[C@H]2CCCOCC[C@H]21